Conformers (calculated, gas phase, atoms numbered as in the SMILES, hydrogens last, from a machine-learned potential, ±0.1 kcal/mol)

CC(C)(C)c1ccc2cccc(C3CC3)c2c1:

{"conformer": "1", "shape": "C1-C2-C5-C6 179°; C11-C12-C13-C14 33°", "relative_energy_kcal_per_mol": 0.00}
{"conformer": "2", "shape": "C1-C2-C5-C6 -1°; C11-C12-C13-C14 33°", "relative_energy_kcal_per_mol": 0.81}
{"conformer": "3", "shape": "C1-C2-C5-C6 180°; C11-C12-C13-C14 142°", "relative_energy_kcal_per_mol": 3.70}

CC[C@@]12N[C@H](C)N[C@@H](C(C)C)[C@@H]1[C@@H](F)O2:

{"conformer": "1", "shape": "C1-C2-C3-N4 -67°; N7-C8-C9-C10 -172°", "relative_energy_kcal_per_mol": 0.00}
{"conformer": "2", "shape": "C1-C2-C3-N4 62°; N7-C8-C9-C10 -61°", "relative_energy_kcal_per_mol": 1.69}
{"conformer": "3", "shape": "C1-C2-C3-N4 179°; N7-C8-C9-C10 -62°", "relative_energy_kcal_per_mol": 1.80}
{"conformer": "4", "shape": "C1-C2-C3-N4 -61°; N7-C8-C9-C10 -62°", "relative_energy_kcal_per_mol": 2.29}
{"conformer": "5", "shape": "C1-C2-C3-N4 61°; N7-C8-C9-C10 175°", "relative_energy_kcal_per_mol": 2.56}

CC[C@@]12N[C@H](C)N[C@@H](C(C)C)[C@H]1[C@H](F)O2:

{"conformer": "1", "shape": "C1-C2-C3-N4 68°; N7-C8-C9-C10 -175°", "relative_energy_kcal_per_mol": 0.00}
{"conformer": "2", "shape": "C1-C2-C3-N4 72°; N7-C8-C9-C10 -57°; C2 on C3 axial; O15 on C3 equatorial; C6 on C5 equatorial; C9 on C8 axial; C13 on C12 equatorial", "relative_energy_kcal_per_mol": 0.43}
{"conformer": "3", "shape": "C1-C2-C3-N4 179°; N7-C8-C9-C10 -51°; C2 on C3 axial; O15 on C3 equatorial; C6 on C5 equatorial; C9 on C8 axial; C13 on C12 equatorial", "relative_energy_kcal_per_mol": 2.19}
{"conformer": "4", "shape": "C1-C2-C3-N4 -44°; N7-C8-C9-C10 -174°", "relative_energy_kcal_per_mol": 2.48}
{"conformer": "5", "shape": "C1-C2-C3-N4 68°; N7-C8-C9-C10 -54°", "relative_energy_kcal_per_mol": 3.36}